# Reaction energies (calculated, isolated molecules, 298.15 K, from a machine-learned potential, ±0.02 eV)

| reaction | reaction enthalpy (eV) | ΔG (eV) |
| --- | --- | --- |
| C=C(C)CC(F)=S + methane (C) → C=CCC(F)=S + ethane (CC) | 0.271 | 0.228 |
| C=C(C)CC(F)=S + bromine (BrBr) → CC(Br)(CBr)CC(F)=S | -1.189 | -0.652 |
| OB(O)c1ncns1 + nitric acid (O[N+](=O)[O-]) → O=[N+]([O-])c1nsc(B(O)O)n1 + water (O) | -1.181 | -1.122 |
| OB(O)c1ncns1 + chlorine (ClCl) → OB(O)c1nc(Cl)ns1 + hydrogen chloride (Cl) | -1.449 | -1.422 |
| ClCC1CSCS1 + chlorine (ClCl) → ClCC1CSC(Cl)S1 + hydrogen chloride (Cl) | -1.195 | -1.161 |
| ClCC1CSCS1 + hydrogen peroxide (OO) → O=S1CSC(CCl)C1 + water (O) | -2.206 | -2.140 |